Geometry, computed (gas phase, Å, at the energy minimum)

CC(=O)C/C=C/COc1ccccc1, C12H14O2

Rotational constants (GHz): 1.089, 0.362, 0.293

28
C12H14O2
H -0.676 2.655 2.179
H 0.076 -1.166 4.127
H -0.945 -0.637 -4.809
C -0.693 1.724 -0.824
C 0.664 -1.302 3.231
H -2.011 1.011 0.649
H -2.447 0.882 -1.725
C 2.154 -1.590 0.911
C 1.435 -2.436 3.037
C -1.059 1.485 0.432
C -0.765 0.459 -2.984
H 2.789 -3.473 1.723
O 0.424 0.259 -2.880
C -0.220 1.840 1.619
H -2.230 0.576 -4.551
H 0.779 2.157 1.308
H -2.247 -0.921 -3.634
H 2.723 -1.695 -0.001
C 2.188 -2.588 1.874
C -1.512 1.364 -2.018
O -0.140 0.780 2.563
C 0.638 -0.300 2.259
H 1.358 0.302 0.312
H 0.276 2.170 -1.023
H 1.450 -3.204 3.797
C -1.592 -0.168 -4.075
H -1.795 2.256 -2.588
C 1.382 -0.442 1.091

CC(=O)C/C=C\COc1ccccc1, C12H14O2

Rotational constants (GHz): 1.747, 0.284, 0.252

28
C12H14O2
H 0.175 1.988 0.155
H -0.248 0.021 1.134
C -0.063 -1.961 0.368
O 1.612 -0.324 0.302
H 3.652 4.483 0.065
H 5.097 2.469 0.194
H -1.550 -1.244 -1.858
C -3.034 -1.134 -0.346
H 1.192 4.214 0.050
H -0.225 -0.060 -0.624
C -1.048 -2.603 -0.265
C -4.194 -1.893 0.239
C 2.070 0.957 0.239
H -1.166 -3.664 -0.093
C 3.459 1.103 0.249
H -3.840 -2.802 0.727
H 4.071 0.214 0.304
C -2.046 -1.935 -1.179
H -4.733 -1.271 0.946
C 3.211 3.499 0.114
H -4.863 -2.198 -0.567
C 0.203 -0.497 0.281
H -2.574 -2.687 -1.764
H 0.603 -2.516 1.017
C 4.021 2.366 0.186
O -2.866 0.048 -0.143
C 1.834 3.346 0.105
C 1.250 2.080 0.166

C=C[C@@H]1CC[C@@H](CF)CC1, C9H15F

Rotational constants (GHz): 3.615, 0.613, 0.554

25
C9H15F
C -1.934 -2.016 1.411
H -0.460 -1.821 -0.845
F -2.194 -1.848 2.766
H 1.588 -0.221 -0.780
H -1.270 -2.877 1.312
C -1.094 -0.945 -0.667
H -0.279 0.138 -2.352
H 1.656 0.963 1.382
C -1.293 -0.775 0.837
H 0.699 -1.326 1.397
H -2.883 -2.235 0.922
C 0.899 0.614 -0.608
C 0.696 0.768 0.902
C 1.502 1.851 -1.195
H 0.913 2.759 -1.091
C -0.435 0.284 -1.282
H -2.050 -1.142 -1.157
H -1.979 0.063 1.004
H -1.104 1.145 -1.174
H 0.068 1.646 1.083
H 3.291 1.021 -1.934
H -0.116 -0.321 2.584
H 3.063 2.833 -2.216
C 0.036 -0.462 1.514
C 2.680 1.906 -1.815

N#C[C@](O)(CCl)CCCO, C6H10ClNO2

Rotational constants (GHz): 1.894, 0.729, 0.678

20
C6H10ClNO2
H -0.023 -1.640 1.438
H -1.523 -0.878 -0.236
C 0.540 0.369 0.867
H 0.316 0.716 1.877
H 1.689 -1.293 1.534
C -0.204 0.829 -1.449
H -1.503 2.161 1.377
Cl 0.138 3.432 0.269
C -0.632 0.811 -0.024
O -0.272 -2.018 -1.033
N 0.134 0.797 -2.555
H 1.655 -1.240 -1.060
C 0.799 -1.137 0.923
C -1.137 2.201 0.356
C 1.006 -1.828 -0.410
O -1.766 -0.009 0.126
H -0.183 -1.861 -1.976
H 1.466 -2.804 -0.254
H -1.937 2.498 -0.314
H 1.438 0.894 0.542

CN1CCN(c2ccccc2)CC1, C11H16N2

Rotational constants (GHz): 2.602, 0.403, 0.362

29
C11H16N2
C -0.311 0.384 1.227
H -3.725 -1.868 1.226
H 4.632 0.105 0.891
H -1.908 -1.844 -0.477
H -0.499 1.461 1.113
H -1.967 0.157 2.564
C 3.108 1.082 -1.959
C 4.139 0.860 -1.059
C -1.593 -0.303 1.648
H -4.590 -0.674 0.236
H -2.868 -0.660 -1.388
H -4.216 -0.311 1.925
H 3.317 1.516 -2.926
C 1.791 0.764 -1.629
H -1.381 -1.365 1.858
H -0.462 -0.579 -1.963
N -2.602 -0.169 0.612
H -1.059 0.964 -1.316
C 1.486 0.200 -0.388
C 3.840 0.302 0.182
H 1.011 0.967 -2.346
C -3.845 -0.792 1.022
H 5.157 1.109 -1.319
H 2.330 -0.497 1.464
C -0.833 -0.083 -1.067
N 0.177 -0.183 -0.028
C 2.537 -0.028 0.513
C -2.107 -0.768 -0.615
H 0.441 0.251 2.000

C=Cc1cc(N)oc1NC(C)=O, C8H10N2O2

Rotational constants (GHz): 1.183, 0.731, 0.507

22
C8H10N2O2
H -0.086 2.384 -0.297
H 0.438 2.140 1.362
N -0.769 -1.848 2.819
N 1.860 0.455 -0.248
C -0.636 -0.348 -1.952
C -0.491 -1.385 1.547
H -2.555 -1.223 -2.115
H 0.144 0.196 -2.470
H 0.059 -2.126 3.323
C -0.367 -0.660 -0.560
O 3.013 2.387 -0.373
H 2.711 -0.010 -0.522
O 0.684 -0.726 1.428
H -2.143 -1.839 0.206
C 1.975 1.825 -0.100
H 0.970 3.591 0.477
C -1.756 -0.681 -2.602
H -1.463 -2.578 2.826
C 0.743 2.534 0.394
H -1.895 -0.417 -3.639
C -1.184 -1.385 0.380
C 0.750 -0.286 0.117